Computed conformers of O=[N+]([O-])[C@@H]1CC[C@@H]1c1ccccc1 (gas phase, atoms numbered as in the SMILES, hydrogens last, ±0.4 kJ/mol)

conformer	shape	ΔE (kJ/mol)
1	O1-N2-C4-C5 -164°; C6-C7-C8-C9 154°	0.0
2	O1-N2-C4-C5 4°; C6-C7-C8-C9 -16°	1.0